A distorted molecule, calculated positions (Å) and forces (eV/Å, ±0.009). Atoms in the order of the SMILES, hydrogens last

CC(=O)N/N=C/C=C\C(C)(C)C

Energy above the relaxed shape: 1.370 eV

28
positions, forces
C -0.252 3.348 3.609 -3.803 2.853 -2.416
C 0.520 2.166 3.794 1.508 -2.020 -1.816
O 1.220 1.932 4.720 1.191 -0.082 3.019
N 0.615 1.245 2.765 -1.813 0.421 -3.072
N -0.072 1.504 1.566 -0.001 -0.136 0.575
C -0.008 0.614 0.629 -0.188 0.565 1.104
C -0.762 0.746 -0.597 0.117 3.091 2.479
C -0.773 -0.018 -1.625 0.624 -2.760 -2.502
C -0.093 -1.329 -1.848 0.852 -2.663 -0.238
C -0.518 -1.918 -3.240 6.054 0.815 0.309
C -0.532 -2.416 -0.836 -1.780 -0.110 -1.030
C 1.472 -1.300 -1.769 -1.205 2.129 -3.685
H -1.372 3.151 3.408 1.652 -0.209 0.258
H -0.006 3.954 2.653 0.073 -1.093 1.636
H -0.277 3.992 4.475 0.587 -0.010 0.200
H 1.175 0.402 2.780 0.133 0.291 0.693
H 0.571 -0.256 0.822 0.509 -0.935 -0.098
H -1.312 1.670 -0.731 -0.048 0.116 0.535
H -1.353 0.295 -2.457 -0.516 0.321 -0.614
H 0.029 -2.891 -3.389 -0.748 0.808 0.178
H -1.499 -2.038 -3.283 -4.323 -0.533 -0.390
H -0.123 -1.247 -4.039 -0.590 -0.371 0.399
H -0.294 -2.187 0.173 0.297 0.247 0.892
H -1.655 -2.546 -0.893 1.108 0.078 0.139
H -0.083 -3.376 -1.108 0.008 0.165 0.089
H 2.020 -2.165 -2.102 -0.340 -0.694 0.267
H 1.791 -0.501 -2.515 -0.213 -0.759 0.736
H 1.797 -0.927 -0.871 0.854 0.475 2.356